Geometry and vibrations (computed, gas phase, Å, at the energy minimum)

O=C(NBr)Nc1ccc([N+](=O)[O-])cc1, C7H6BrN3O3

20
O=C(NBr)Nc1ccc([N+](=O)[O-])cc1
C -1.267 -1.486 -0.369
C -0.263 0.548 1.231
C -1.767 -1.267 0.903
O -3.259 -3.004 0.670
Br 3.754 2.990 -0.319
O 1.879 0.329 -2.492
C 2.007 1.147 -1.607
H 3.629 1.910 -2.454
H 1.522 1.941 0.191
N 1.277 1.213 -0.459
N 2.920 2.200 -1.794
O -3.248 -1.913 2.542
C 0.257 0.345 -0.052
H -1.676 -2.283 -0.971
C -0.249 -0.678 -0.857
H 0.150 -0.836 -1.843
C -1.277 -0.255 1.716
H 0.136 1.340 1.851
H -1.687 -0.114 2.703
N -2.838 -2.126 1.409

Frequencies (harmonic, cm-1): 26, 41, 61, 78, 119, 144, 155, 244, 313, 317, 380, 420, 421, 492, 506, 531, 537, 612, 639, 696, 725, 756, 766, 820, 836, 861, 878, 895, 978, 1003, 1021, 1032, 1131, 1138, 1201, 1261, 1284, 1331, 1341, 1358, 1385, 1444, 1539, 1574, 1602, 1651, 1664, 1772, 3180, 3233, 3237, 3260, 3573, 3612
Zero-point energy: 359 kJ/mol
Entropy at 298.15 K (vibrations below 60 cm^-1 counted as 60): 480.0 J/(mol K)
Rotational constants (GHz): 1.706, 0.174, 0.158

CO[C@@H]1S[C@@H](C(C)C)[C@@H](Sc2sc(N)cc2F)c2ccncc21, C16H19FN2OS3

42
CO[C@@H]1S[C@@H](C(C)C)[C@@H](Sc2sc(N)cc2F)c2ccncc21
H 3.907 -1.650 -2.284
H 3.576 0.545 -3.221
C 1.911 -1.546 3.162
H -1.421 0.558 3.534
C -1.260 1.213 2.685
C 0.248 -0.552 1.821
C 1.531 0.096 -0.461
C -3.113 -1.861 -1.493
O 1.368 -0.342 2.651
S -0.526 1.159 -2.135
N -5.070 -1.239 -0.113
H 1.165 -2.084 3.755
C -1.802 0.091 -1.665
H 2.744 -1.266 3.799
H -2.199 4.148 1.706
H -0.447 -1.249 2.303
S -3.188 0.598 -0.736
H -0.784 3.553 -0.233
H 2.939 -2.261 -0.942
C 2.297 -0.327 -1.720
H -5.556 -2.052 -0.457
C -0.422 0.783 1.651
C -0.889 2.865 0.595
C 0.573 1.270 -0.656
H 2.262 -2.193 2.357
F -1.033 -1.909 -2.667
H 1.579 -0.766 -2.418
C 3.365 -1.363 -1.384
C 2.952 0.877 -2.392
H 4.086 -0.948 -0.676
H -5.691 -0.451 -0.029
C -1.943 -1.231 -1.972
C -3.891 -0.975 -0.795
C -0.238 1.628 0.561
H 1.169 2.148 -0.921
C -1.690 3.194 1.673
H 2.224 1.580 -2.794
H 3.594 1.409 -1.686
S 0.656 -1.333 0.241
H 2.262 0.405 0.296
N -1.896 2.378 2.716
H -3.349 -2.900 -1.656

Frequencies (harmonic, cm-1): 20, 32, 43, 50, 67, 79, 93, 112, 114, 130, 156, 160, 189, 198, 206, 219, 230, 240, 259, 272, 293, 295, 305, 339, 340, 369, 374, 399, 409, 432, 474, 483, 506, 534, 546, 554, 598, 626, 639, 641, 661, 663, 702, 719, 754, 770, 786, 807, 840, 853, 873, 921, 936, 942, 968, 973, 977, 978, 996, 1057, 1083, 1085, 1095, 1125, 1140, 1152, 1180, 1185, 1190, 1199, 1206, 1209, 1220, 1222, 1250, 1269, 1295, 1309, 1314, 1320, 1339, 1357, 1362, 1386, 1405, 1423, 1443, 1463, 1470, 1492, 1495, 1499, 1510, 1520, 1522, 1524, 1529, 1613, 1616, 1637, 1661, 3005, 3008, 3010, 3026, 3029, 3044, 3049, 3078, 3099, 3106, 3117, 3129, 3150, 3153, 3174, 3192, 3230, 3558, 3661
Zero-point energy: 863 kJ/mol
Entropy at 298.15 K (vibrations below 60 cm^-1 counted as 60): 668.1 J/(mol K)
Rotational constants (GHz): 0.260, 0.211, 0.170

CO[C@@H]1S[C@@H](C(C)C)[C@H](Sc2sc(N)cc2F)c2ccncc21, C16H19FN2OS3

42
CO[C@@H]1S[C@@H](C(C)C)[C@H](Sc2sc(N)cc2F)c2ccncc21
C 0.851 0.411 -4.087
H 1.614 0.858 2.599
C 2.285 0.876 -2.397
H 2.502 1.903 -0.012
C -0.560 -1.973 -0.380
H 3.262 0.826 1.930
C 1.591 1.293 -0.039
H -3.070 2.671 2.904
H -4.438 1.545 1.335
C -0.238 0.445 -3.233
S -1.910 -1.063 -0.959
N 2.747 -3.951 -0.311
H 1.205 -3.521 2.037
C 1.258 0.942 -1.456
C -1.240 0.665 -0.951
S 0.705 -2.569 -1.418
H -1.972 1.305 3.105
S 0.296 2.363 0.647
H -3.492 0.054 1.415
N 2.113 0.612 -3.689
H -2.471 2.778 0.477
H 2.889 -4.299 -1.245
O 1.782 0.098 0.674
C -0.047 0.704 -1.875
C -2.334 1.852 1.048
H -0.811 0.321 1.132
H -3.848 0.795 -0.141
C -3.597 1.007 0.897
C -1.071 1.167 0.493
H 3.306 1.052 -2.075
H 2.463 -0.697 2.393
H -1.333 2.896 2.690
C 0.875 -3.141 1.084
C 2.308 0.293 1.974
H -2.045 1.229 -1.432
C -0.296 -2.374 0.899
H 2.956 -4.656 0.378
C -2.159 2.209 2.522
H 0.710 0.209 -5.141
H -1.231 0.248 -3.615
F -1.083 -2.062 1.932
C 1.528 -3.322 -0.107

Frequencies (harmonic, cm-1): 17, 36, 45, 56, 60, 67, 97, 106, 116, 136, 155, 171, 187, 200, 211, 226, 238, 254, 272, 275, 293, 301, 316, 330, 335, 369, 374, 389, 412, 439, 471, 476, 500, 528, 540, 553, 558, 620, 630, 649, 657, 681, 710, 721, 751, 781, 790, 802, 829, 850, 867, 921, 935, 942, 963, 971, 978, 982, 996, 1058, 1083, 1084, 1094, 1120, 1134, 1156, 1177, 1181, 1188, 1192, 1198, 1210, 1220, 1229, 1243, 1264, 1291, 1302, 1315, 1325, 1354, 1358, 1368, 1382, 1409, 1428, 1447, 1461, 1468, 1488, 1492, 1498, 1510, 1516, 1518, 1524, 1526, 1608, 1617, 1637, 1661, 3004, 3007, 3008, 3032, 3035, 3038, 3071, 3078, 3104, 3112, 3121, 3130, 3144, 3151, 3173, 3192, 3227, 3560, 3663
Zero-point energy: 863 kJ/mol
Entropy at 298.15 K (vibrations below 60 cm^-1 counted as 60): 667.8 J/(mol K)
Rotational constants (GHz): 0.270, 0.219, 0.183

CO[C@@H]1S[C@H](C(C)C)[C@@H](Sc2sc(N)cc2F)c2ccncc21, C16H19FN2OS3

42
CO[C@@H]1S[C@H](C(C)C)[C@@H](Sc2sc(N)cc2F)c2ccncc21
H -2.926 2.405 -0.043
H -1.665 -3.929 -3.801
S -2.137 -0.741 -2.287
C 2.233 3.149 1.237
H -4.889 1.187 0.838
H 1.085 -3.269 1.711
H -3.056 -3.203 -3.245
C 0.344 -0.612 -2.786
H 0.662 -2.652 -3.563
C -0.655 0.178 -2.291
C 0.907 -2.753 2.658
C -0.341 1.657 0.025
H 1.273 3.627 1.427
C 2.163 2.125 0.109
H 1.228 0.265 -0.393
S 1.134 0.341 1.962
C -0.024 -1.923 -3.162
C 1.052 1.086 0.307
C -0.088 -0.958 1.530
H 1.912 2.645 -0.819
H 0.669 -3.478 3.429
C -2.594 -0.926 1.711
C -3.895 0.772 0.947
H 3.790 0.873 0.801
F 1.602 -0.188 -2.915
O -0.214 -1.893 2.553
C -1.361 -2.133 -2.942
H 0.289 -1.443 0.619
C -2.795 1.459 0.465
H 2.951 3.929 0.985
C 3.512 1.444 -0.087
N -3.815 -0.414 1.557
H 2.562 2.682 2.167
H 1.805 -2.200 2.936
S -0.569 1.836 -1.798
N -2.065 -3.315 -3.110
C -1.520 0.914 0.610
H -2.530 -1.875 2.222
H 3.484 0.762 -0.937
H 4.290 2.185 -0.270
C -1.420 -0.311 1.271
H -0.387 2.693 0.370

Frequencies (harmonic, cm-1): 18, 21, 40, 49, 70, 84, 90, 97, 128, 131, 155, 177, 182, 196, 210, 222, 231, 241, 246, 259, 277, 291, 305, 321, 354, 365, 377, 404, 414, 434, 473, 479, 503, 533, 539, 550, 553, 616, 628, 648, 654, 674, 706, 719, 752, 766, 784, 819, 835, 852, 869, 899, 934, 957, 969, 974, 988, 996, 1019, 1066, 1083, 1085, 1093, 1109, 1151, 1159, 1181, 1186, 1188, 1191, 1212, 1214, 1224, 1232, 1255, 1271, 1276, 1291, 1315, 1327, 1356, 1366, 1377, 1383, 1410, 1427, 1440, 1460, 1481, 1491, 1497, 1500, 1511, 1516, 1517, 1522, 1526, 1607, 1609, 1634, 1662, 2961, 3014, 3031, 3032, 3035, 3039, 3052, 3086, 3106, 3110, 3113, 3114, 3154, 3172, 3192, 3208, 3229, 3562, 3665
Zero-point energy: 863 kJ/mol
Entropy at 298.15 K (vibrations below 60 cm^-1 counted as 60): 669.1 J/(mol K)
Rotational constants (GHz): 0.245, 0.207, 0.170

CC[C@@H]1CC[C@H]1C(=O)OC, C8H14O2

24
CC[C@@H]1CC[C@H]1C(=O)OC
C 0.341 0.843 -2.097
H -3.789 -1.541 0.867
H 0.503 -0.057 -2.687
H 1.166 -1.061 2.159
H -2.350 -2.596 0.779
H 2.584 1.084 -1.870
C -1.038 -0.796 -0.623
C 0.826 -0.030 2.257
H 1.146 1.893 1.337
H -0.209 1.576 -2.682
C -0.240 0.466 -0.716
H -0.781 1.294 -0.260
H 1.591 2.345 -1.111
H 1.044 0.301 3.271
C -2.932 -1.830 0.271
H 2.577 0.882 1.387
H -0.258 -0.023 2.130
H -3.245 -2.209 -0.698
C 1.497 0.863 1.222
O -2.153 -0.639 0.114
C 1.222 0.404 -0.191
C 1.634 1.291 -1.385
O -0.725 -1.846 -1.128
H 1.591 -0.613 -0.346

Frequencies (harmonic, cm-1): 27, 76, 91, 135, 157, 187, 197, 249, 273, 318, 356, 406, 444, 596, 701, 738, 793, 831, 835, 926, 947, 962, 966, 995, 1026, 1059, 1083, 1136, 1154, 1167, 1185, 1208, 1226, 1231, 1251, 1260, 1271, 1285, 1313, 1342, 1392, 1417, 1420, 1479, 1489, 1494, 1496, 1508, 1509, 1510, 1516, 1787, 3021, 3033, 3047, 3057, 3064, 3065, 3076, 3092, 3106, 3116, 3121, 3141, 3145, 3179
Zero-point energy: 554 kJ/mol
Entropy at 298.15 K (vibrations below 60 cm^-1 counted as 60): 431.7 J/(mol K)
Rotational constants (GHz): 1.814, 0.992, 0.734

CCc1cccc(C(=O)C[N+](=O)[O-])c1, C10H11NO3

25
CCc1cccc(C(=O)C[N+](=O)[O-])c1
H -1.470 1.641 -2.453
O -1.261 -4.952 -0.009
C -0.658 -3.051 -1.170
C 0.564 1.566 0.274
H -1.729 -2.873 -1.161
C 0.056 -2.134 -0.179
H -0.024 2.116 2.925
N -0.440 -4.461 -0.765
C -0.203 2.074 -0.778
H 2.130 1.981 1.655
H -0.524 3.485 1.936
C 0.625 0.188 0.441
H -0.248 -2.931 -2.169
H 0.860 3.642 3.021
H -0.258 3.146 -0.924
H -1.351 -0.796 -2.148
C -0.887 1.229 -1.642
H 1.647 3.355 0.677
C -0.059 -0.672 -0.420
C -0.817 -0.148 -1.468
C 0.340 2.964 2.346
C 1.267 2.492 1.226
O 0.677 -2.598 0.747
O 0.554 -5.014 -1.204
H 1.210 -0.246 1.242

Frequencies (harmonic, cm-1): 26, 29, 53, 75, 108, 127, 160, 198, 219, 266, 311, 382, 413, 468, 472, 505, 553, 577, 637, 672, 706, 714, 793, 803, 826, 877, 927, 939, 961, 991, 999, 1007, 1017, 1044, 1084, 1094, 1128, 1192, 1193, 1217, 1271, 1278, 1334, 1349, 1357, 1365, 1412, 1414, 1456, 1477, 1496, 1505, 1515, 1524, 1626, 1634, 1652, 1764, 3039, 3048, 3090, 3098, 3120, 3123, 3169, 3174, 3191, 3192, 3208
Zero-point energy: 518 kJ/mol
Entropy at 298.15 K (vibrations below 60 cm^-1 counted as 60): 483.9 J/(mol K)
Rotational constants (GHz): 1.703, 0.309, 0.280